## Conformers of C#CCC(=O)NCCCO, computed (isolated molecules, atoms numbered as in the SMILES, hydrogens last, ±0.1 kcal/mol)

conformer	shape	ΔE (kcal/mol)
1	C2-C3-C4-O5 179°; C3-C4-N6-C7 -178°; C4-N6-C7-C8 -93°; N6-C7-C8-C9 61°; C7-C8-C9-O10 58°; hydrogen bond O10-H···O5 1.93 Å	0.00
2	C2-C3-C4-O5 175°; C3-C4-N6-C7 179°; C4-N6-C7-C8 -79°; N6-C7-C8-C9 -54°; C7-C8-C9-O10 -54°	3.77
3	C2-C3-C4-O5 -177°; C3-C4-N6-C7 180°; C4-N6-C7-C8 144°; N6-C7-C8-C9 72°; C7-C8-C9-O10 -63°; hydrogen bond N6-H···O10 2.12 Å	3.80
4	C2-C3-C4-O5 173°; C3-C4-N6-C7 178°; C4-N6-C7-C8 -123°; N6-C7-C8-C9 -68°; C7-C8-C9-O10 60°; hydrogen bond N6-H···O10 2.20 Å	3.93